**Bond dissociation enthalpy by substituent (calculated, gas phase, 298.15 K, from a machine-learned potential, ±0.5 kcal/mol)**

| substituent | molecule | product | bond dissociation enthalpy (kcal/mol) |
| --- | --- | --- | --- |
| methyl | CCC(=O)Nc1cccc(C(C)C)c1 | CCC(=O)Nc1[c]ccc(C(C)C)c1 + [H] | 113.2 |
| hydroxy | CC(C)c1cccc(NC(=O)CO)c1 | CC(C)c1cc[c]c(NC(=O)CO)c1 + [H] | 113.3 |
| ethynyl | C#CCC(=O)Nc1cccc(C(C)C)c1 | C#CCC(=O)Nc1[c]ccc(C(C)C)c1 + [H] | 113.4 |
| mercapto | CC(C)c1cccc(NC(=O)CS)c1 | CC(C)c1cc[c]c(NC(=O)CS)c1 + [H] | 113.5 |
| fluoro | CC(C)c1cccc(NC(=O)CF)c1 | CC(C)c1cc[c]c(NC(=O)CF)c1 + [H] | 113.5 |

| substituent | molecule | product | bond dissociation enthalpy (kcal/mol) |
| --- | --- | --- | --- |
| silyl | CP[SiH3] | [CH2]P[SiH3] + [H] | 96.6 |
| acetyl | CPC(C)=O | [CH2]PC(C)=O + [H] | 98.2 |
| 4-nitrophenyl | CPc1ccc([N+](=O)[O-])cc1 | [CH2]Pc1ccc([N+](=O)[O-])cc1 + [H] | 98.4 |
| ethynyl | C#CPC | C#CP[CH2] + [H] | 99.0 |
| cyano | CPC#N | [CH2]PC#N + [H] | 100.0 |

| substituent | molecule | product | bond dissociation enthalpy (kcal/mol) |
| --- | --- | --- | --- |
| aminomethyl | NCc1ccc(O)cc1 | NCc1c[c]c(O)cc1 + [H] | 112.9 |
| acetoxy | CC(=O)Oc1ccc(O)cc1 | CC(=O)Oc1c[c]c(O)cc1 + [H] | 113.5 |
| methoxycarbonyl | COC(=O)c1ccc(O)cc1 | COC(=O)c1c[c]c(O)cc1 + [H] | 113.6 |
| cyano | N#Cc1ccc(O)cc1 | N#Cc1c[c]c(O)cc1 + [H] | 114.0 |
| phenyl | Oc1ccc(-c2ccccc2)cc1 | Oc1[c]cc(-c2ccccc2)cc1 + [H] | 114.7 |